Isomers, computed (gas phase, 298.15 K)

**C8H14O2S (±2 kJ/mol)**

isomer: relative enthalpy (kJ/mol)
- CC/C(=C/S(C)(=O)=O)C1CC1: 0
- COC/C=C(\C1CC1)[S@@](C)=O: 109

**C13H13N3O2S (±1.2 kJ/mol)**

- C[C@@H](C[C@@H](O)C#Cc1ccccc1)Oc1nnsn1: 0
- C[C@@H](C[C@H](O)C#Cc1ccccc1)Oc1nnsn1: 3

**C7H9NO4 (±0.9 kJ/mol)**

- CC(=O)[C@@H]1C(=O)N[C@@H]1CC(=O)O: 5
- CC(=O)[C@@H]1C(=O)N[C@H]1CC(=O)O: 0

**C12H10FNO (±1 kJ/mol)**

- C=C(CO/C=C\F)c1ccc(C#N)cc1: 0
- C=C(CO/C=C/F)c1ccc(C#N)cc1: 3